**Geometry (calculated, isolated molecules, Å, at the energy minimum)**

19
C5H8N2O4
N -1.77 2.25 0.56
H 0.69 -0.08 -1.40
H -1.65 -0.32 -1.84
O -0.42 -2.86 -0.78
C 0.29 -0.57 -0.51
H 2.12 0.81 1.07
C -1.21 1.35 -0.29
O 1.27 -1.03 1.72
O -1.45 1.36 -1.50
C 2.30 -0.26 1.08
H -1.32 2.46 1.43
C 1.43 -1.13 0.31
H -2.26 3.01 0.12
H -0.40 0.26 1.27
H 1.79 -2.09 -0.04
O -1.66 -1.30 -1.75
N -0.41 0.42 0.27
C -0.63 -1.70 -1.01
H 3.31 -0.57 1.30

Structure: NC(=O)N[C@H](C(=O)O)[C@H]1CO1

19
C5H8N2O4
N -0.66 0.49 0.83
C 0.58 0.05 0.24
H -0.54 1.09 1.63
O 1.75 -0.28 -1.91
C 1.72 0.81 0.92
O 1.55 1.52 1.88
C 0.60 0.27 -1.25
H 2.84 0.07 -0.41
H 0.75 -1.01 0.42
O 2.93 0.60 0.40
H -2.90 0.95 1.81
N -2.77 -0.03 1.61
C 0.45 -0.86 -2.15
H 0.29 -1.84 -1.72
H 0.32 1.26 -1.59
H -3.61 -0.55 1.44
C -1.71 -0.40 0.82
H 0.08 -0.71 -3.15
O -1.69 -1.43 0.18

Structure: NC(=O)N[C@H](C(=O)O)[C@@H]1CO1

17
C4H7FN2O3
C 1.39 -1.19 0.38
H 3.12 -2.19 0.27
C -0.57 0.21 0.28
N 2.74 -1.27 0.13
H -2.13 2.99 0.45
O 0.05 2.51 -0.07
H -2.58 -0.40 -0.23
H -0.76 -0.13 1.30
H 3.10 -0.78 -0.67
O -2.06 2.03 0.53
N 0.79 -0.06 -0.10
H -1.30 -1.58 -0.65
C -0.80 1.70 0.21
H 1.34 0.75 -0.33
O 0.77 -2.05 0.98
C -1.57 -0.52 -0.61
F -1.52 0.00 -1.89

Structure: NC(=O)N[C@H](CF)C(=O)O

18
C4H8N2O4
H -0.49 0.04 1.47
C 1.44 -1.11 -0.17
H -1.39 -0.43 -1.35
H 3.25 -0.29 -0.70
H 1.26 0.90 -0.62
O -0.01 2.61 -0.26
O -1.80 -1.70 0.23
C -0.70 1.83 0.36
O -1.78 2.20 1.05
C -1.61 -0.42 -0.28
H -0.93 -2.13 0.26
O 0.90 -2.13 0.24
N 2.69 -1.13 -0.74
C -0.46 0.34 0.42
H -2.54 0.12 -0.12
N 0.85 0.11 -0.14
H 3.18 -1.99 -0.59
H -1.87 3.15 0.95

Structure: NC(=O)N[C@H](CO)C(=O)O